# Bonds broken and formed (computed, isolated molecules, 298.15 K, bond dissociation enthalpies in kcal/mol, machine-learned potential, ±0.5 kcal/mol)

CC(C)c1nc[nH]n1 + hydrogen bromide (Br) → Brc1nc[nH]n1 + propane (CCC)
Broken: C-C in CC(C)c1nc[nH]n1 110.2, Br-H in hydrogen bromide (Br) 87.2
Formed: C-Br in Brc1nc[nH]n1 84.8, C-H in propane (CCC) 98.4
ΔH = 197.4 - 183.2 = 14.2 kcal/mol

CN1CC(C(=O)O)CC1=O + hydrogen chloride (Cl) → CN1CC(Cl)CC1=O + formic acid (O=CO)
Broken: C-C in CN1CC(C(=O)O)CC1=O 89.5, Cl-H in hydrogen chloride (Cl) 103.0
Formed: C-Cl in CN1CC(Cl)CC1=O 82.1, C-H in formic acid (O=CO) 98.4
ΔH = 192.5 - 180.5 = 12.0 kcal/mol

NCc1cnc(O)nc1 + hydrogen bromide (Br) → NCBr + Oc1ncccn1
Broken: C-C in NCc1cnc(O)nc1 98.5, Br-H in hydrogen bromide (Br) 87.2
Formed: C-Br in NCBr 68.1, C-H in Oc1ncccn1 116.0
ΔH = 185.7 - 184.1 = 1.6 kcal/mol